**Computed reaction energies (isolated molecules, 298.15 K, from a machine-learned potential, ±2 kJ/mol)**

reaction	type	ΔH (kJ/mol)	Gibbs energy of reaction (kJ/mol)	log10 K
COCCNCCl → COCC=NCCl + hydrogen, [H][H]	reverse of the hydrogenation of the C=N bond	122.5	84.5	-14.8
CC=NCCl + dimethyl ether, COC → COCC=NCCl + methane, C	reverse of the exchange of groups with methane	-11.2	-4.7	0.8
ClCN=CCOCCl + hydrogen chloride, Cl → COCC=NCCl + chlorine, ClCl	reverse of the chlorination of a saturated carbon	133.1	129.7	-22.7
COCC=NCO + hydrogen chloride, Cl → COCC=NCCl + water, O	reverse of the exchange of chlorine for hydroxyl	-8.7	-10.5	1.8
CC=NCS(C)=O + dimethyl ether, COC → COCC=NCS(C)=O + methane, C	reverse of the exchange of groups with methane	-14.8	-6.4	1.1
CS(=O)CN=CCOCCl + hydrogen chloride, Cl → COCC=NCS(C)=O + chlorine, ClCl	reverse of the chlorination of a saturated carbon	140.3	134.8	-23.6
COCCNCS(C)=O → COCC=NCS(C)=O + hydrogen, [H][H]	reverse of the hydrogenation of the C=N bond	87.0	49.3	-8.6
C=NCS(C)=O + CCOC → COCC=NCS(C)=O + methane, C	reverse of the exchange of groups with methane	-29.4	-19.9	3.5
COCCN=CC(C)(O)O → COCCN=CC(C)=O + water, O	reverse of the hydration of the carbonyl group	22.7	-26.6	4.7
COCCN=CC(C)O → COCCN=CC(C)=O + hydrogen, [H][H]	reverse of the hydrogenation of the C=O bond	69.0	29.6	-5.2
C=NCCOC + acetone, CC(C)=O → COCCN=CC(C)=O + methane, C	reverse of the exchange of groups with methane	-27.9	-18.2	3.2
COCCNCC(C)=O → COCCN=CC(C)=O + hydrogen, [H][H]	reverse of the hydrogenation of the C=N bond	95.1	53.1	-9.3
CCN=C[SiH3] + dimethyl ether, COC → COCCN=C[SiH3] + methane, C	reverse of the exchange of groups with methane	-22.5	-16.0	2.8
COCC(Cl)N=C[SiH3] + hydrogen chloride, Cl → COCCN=C[SiH3] + chlorine, ClCl	reverse of the chlorination of a saturated carbon	130.9	128.3	-22.5
COCCNC[SiH3] → COCCN=C[SiH3] + hydrogen, [H][H]	reverse of the hydrogenation of the C=N bond	95.6	57.9	-10.2
CCOC + CN=C[SiH3] → COCCN=C[SiH3] + methane, C	reverse of the exchange of groups with methane	-25.8	-18.6	3.3
C=NCOC + acetamide, CC(N)=O → COCN=CC(N)=O + methane, C	reverse of the exchange of groups with methane	-34.2	-21.6	3.8
COCN=CC(=O)O + ammonia, N → COCN=CC(N)=O + water, O	reverse of the hydrolysis of the C(=O)-N bond	-15.7	-17.0	3.0
COC(Cl)N=CC(N)=O + hydrogen chloride, Cl → COCN=CC(N)=O + chlorine, ClCl	reverse of the chlorination of a saturated carbon	131.6	129.2	-22.6
CC=NCOC + formamide, NC=O → COCN=CC(N)=O + methane, C	reverse of the exchange of groups with methane	-34.8	-25.0	4.4
C=NCOC + methylcyclobutane, CC1CCC1 → COCN=CC1CCC1 + methane, C	reverse of the exchange of groups with methane	-31.9	-25.9	4.5
CCCCC=NCOC → COCN=CC1CCC1 + hydrogen, [H][H]	reverse of the opening of the four-membered ring with hydrogen	143.6	114.5	-20.1
COCN=CC1CC(Cl)C1 + hydrogen chloride, Cl → COCN=CC1CCC1 + chlorine, ClCl	reverse of the chlorination of a saturated carbon	133.2	130.5	-22.9
CCC(C)C=NCOC → COCN=CC1CCC1 + hydrogen, [H][H]	reverse of the opening of the four-membered ring with hydrogen	151.0	119.3	-20.9
COCN=CCC(C)(O)O → COCN=CCC(C)=O + water, O	reverse of the hydration of the carbonyl group	38.6	-16.6	2.9
COCN=CCC(C)=NO + water, O → COCN=CCC(C)=O + hydroxylamine, NO	reverse of the oxime formation	47.1	37.7	-6.6
COCN=CCC(=O)CCl + hydrogen chloride, Cl → COCN=CCC(C)=O + chlorine, ClCl	reverse of the chlorination of a saturated carbon	111.6	104.6	-18.3
COC(Cl)N=CCC(C)=O + hydrogen chloride, Cl → COCN=CCC(C)=O + chlorine, ClCl	reverse of the chlorination of a saturated carbon	138.6	134.3	-23.5
COc1ccc(C=NC(F)Cl)cc1 + hydrogen chloride, Cl → COc1ccc(C=NCF)cc1 + chlorine, ClCl	reverse of the chlorination of a saturated carbon	123.7	120.3	-21.1
COc1ccc(C=NCF)cc1Cl + hydrogen chloride, Cl → COc1ccc(C=NCF)cc1 + chlorine, ClCl	reverse of the chlorination of the aromatic ring	114.6	112.3	-19.7
C=NCF + COc1ccc(C)cc1 → COc1ccc(C=NCF)cc1 + methane, C	reverse of the exchange of groups with methane	-48.4	-37.5	6.6
FCN=Cc1ccc(OCCl)cc1 + hydrogen chloride, Cl → COc1ccc(C=NCF)cc1 + chlorine, ClCl	reverse of the chlorination of a saturated carbon	124.7	121.5	-21.3